**Geometry and vibrations, calculated (isolated molecules, Å, at the energy minimum)**

Fc1ccc([P@@H]CBr)cc1, C7H7BrFP

Harmonic vibrations (cm^-1): 32, 54, 98, 142, 218, 250, 346, 379, 416, 419, 521, 556, 629, 640, 697, 722, 734, 832, 835, 843, 865, 934, 961, 980, 1035, 1112, 1125, 1135, 1182, 1200, 1269, 1305, 1326, 1426, 1432, 1536, 1630, 1644, 2425, 3089, 3159, 3178, 3196, 3216, 3217
Zero-point energy: 316.7 kJ/mol
Entropy at 298.15 K (vibrations below 60 cm^-1 counted as 60): 422.5 J/(mol K)
Rotational constants (GHz): 1.430, 0.422, 0.359

17
Fc1ccc([P@@H]CBr)cc1 C7H7BrFP
H 1.89 -2.68 0.14
H -3.79 0.70 -0.42
C 0.75 1.01 -0.01
C 0.37 -1.30 -0.55
C 2.31 -0.65 0.67
H 0.43 2.05 -0.04
C 1.94 0.68 0.63
C -0.05 0.03 -0.60
F 3.45 -0.98 1.29
Br -2.41 1.53 1.46
P -1.61 0.39 -1.45
H -1.47 1.79 -1.54
H 2.56 1.43 1.09
C -2.81 0.38 -0.06
C 1.55 -1.66 0.09
H -2.89 -0.63 0.34
H -0.22 -2.07 -1.03

CC[C@@H](C(=O)O)c1cc(Cl)ccc1S(C)(=O)=O, C11H13ClO4S

Harmonic vibrations (cm^-1): 24, 44, 65, 79, 83, 94, 114, 154, 185, 200, 212, 248, 254, 271, 289, 309, 342, 355, 361, 439, 452, 484, 496, 533, 567, 579, 606, 620, 662, 700, 740, 766, 786, 795, 848, 866, 906, 932, 940, 974, 975, 991, 1066, 1073, 1103, 1127, 1134, 1154, 1173, 1188, 1216, 1260, 1279, 1306, 1316, 1334, 1354, 1372, 1389, 1410, 1424, 1429, 1457, 1462, 1498, 1508, 1509, 1515, 1604, 1633, 1809, 3037, 3059, 3072, 3095, 3104, 3120, 3129, 3164, 3174, 3211, 3224, 3229, 3770
Zero-point energy: 603.1 kJ/mol
Entropy at 298.15 K (vibrations below 60 cm^-1 counted as 60): 557.7 J/(mol K)
Rotational constants (GHz): 0.423, 0.343, 0.229

30
CC[C@@H](C(=O)O)c1cc(Cl)ccc1S(C)(=O)=O C11H13ClO4S
C 2.78 -0.89 0.82
S -2.33 -0.06 1.17
H -3.36 1.98 1.57
O 1.47 2.11 -1.27
H -3.38 1.56 -0.17
Cl 0.79 -2.05 -3.86
H 1.99 0.48 2.28
C 1.62 -0.18 1.50
C -0.05 -1.50 -2.45
C -2.78 1.59 0.74
H 2.43 -1.63 0.10
C -0.03 -0.18 -0.43
C -1.35 -1.93 -2.22
H -1.88 2.19 0.59
H 1.61 -0.33 -1.81
H 3.38 -1.41 1.56
C -2.00 -1.46 -1.09
O -1.51 -0.00 2.35
O 2.29 2.44 0.78
H 0.96 -0.90 1.98
H 3.43 -0.19 0.30
C 0.61 -0.64 -1.58
O -3.53 -0.84 1.19
C -1.35 -0.60 -0.21
H 0.04 1.20 1.21
H -3.01 -1.77 -0.88
H 2.72 3.15 0.29
C 0.74 0.67 0.56
H -1.83 -2.60 -2.91
C 1.52 1.78 -0.12

CCC[C@@H](C=O)CC=O, C7H12O2

Harmonic vibrations (cm^-1): 50, 78, 82, 93, 134, 168, 213, 247, 280, 309, 330, 537, 610, 698, 743, 765, 843, 869, 893, 941, 980, 1019, 1038, 1067, 1121, 1137, 1188, 1240, 1256, 1273, 1328, 1337, 1364, 1402, 1410, 1415, 1420, 1428, 1451, 1492, 1501, 1509, 1518, 1777, 1785, 2922, 2939, 3019, 3030, 3034, 3037, 3045, 3058, 3079, 3088, 3110, 3119
Zero-point energy: 471.4 kJ/mol
Entropy at 298.15 K (vibrations below 60 cm^-1 counted as 60): 427.8 J/(mol K)
Rotational constants (GHz): 3.013, 0.870, 0.773

21
CCC[C@@H](C=O)CC=O C7H12O2
C 2.23 2.16 -0.07
C -1.26 -0.72 -0.58
C 0.92 1.43 -0.25
C -2.64 -1.34 -0.39
H -1.25 0.41 1.25
C 1.72 -0.89 0.20
O 2.35 -0.88 -0.83
H 0.85 1.15 -1.31
O 3.02 1.92 0.80
H 1.14 0.48 1.66
H -0.61 -1.42 -1.11
H -1.34 0.17 -1.21
H -3.31 -0.65 0.13
H 1.77 -1.76 0.87
H 0.12 2.14 -0.06
H -2.58 -2.25 0.21
C 0.80 0.21 0.65
C -0.63 -0.34 0.76
H -3.10 -1.59 -1.34
H -0.62 -1.21 1.41
H 2.42 2.97 -0.79

N[C@@H]1CCC=C[C@@H]1CCl, C7H12ClN

Harmonic vibrations (cm^-1): 72, 120, 174, 209, 276, 296, 321, 388, 422, 466, 575, 601, 671, 762, 771, 785, 852, 887, 926, 950, 957, 990, 1014, 1051, 1098, 1110, 1128, 1164, 1192, 1204, 1255, 1265, 1275, 1335, 1345, 1363, 1380, 1384, 1426, 1439, 1482, 1488, 1495, 1659, 1696, 3015, 3024, 3040, 3070, 3083, 3086, 3104, 3139, 3146, 3167, 3496, 3585
Zero-point energy: 482.6 kJ/mol
Entropy at 298.15 K (vibrations below 60 cm^-1 counted as 60): 387.0 J/(mol K)
Rotational constants (GHz): 2.775, 0.868, 0.757

21
N[C@@H]1CCC=C[C@@H]1CCl C7H12ClN
H -1.86 -1.89 0.18
C -0.43 -0.59 -0.75
H -0.36 -1.23 -1.62
H -1.24 0.84 -1.98
H -0.19 -2.19 0.64
H -1.22 -1.16 2.56
C 1.48 0.96 -1.44
C -0.92 -1.41 0.44
N -1.42 0.44 -1.07
H -1.39 1.20 -0.39
C -1.09 -0.54 1.68
H 0.85 1.84 -1.47
H 1.67 -0.91 -0.45
H -2.00 0.06 1.60
C 0.09 0.37 1.88
H 1.85 1.24 1.15
C 0.98 -0.06 -0.43
C 1.02 0.58 0.94
Cl 1.51 0.30 -3.10
H 2.50 1.26 -1.21
H 0.18 0.88 2.83

CN(C)c1nsnc1C[C@@H](CO)[C@@H](O)[C@@]12CCCC[C@@H]1CC2, C16H27N3O2S

Harmonic vibrations (cm^-1): 20, 25, 51, 58, 70, 90, 106, 118, 145, 149, 162, 178, 183, 219, 233, 243, 271, 285, 298, 306, 325, 339, 360, 366, 407, 413, 428, 468, 485, 506, 515, 537, 560, 593, 606, 633, 648, 674, 704, 744, 774, 781, 796, 813, 832, 850, 857, 868, 877, 905, 926, 953, 962, 965, 974, 977, 990, 1009, 1022, 1058, 1076, 1083, 1088, 1097, 1118, 1124, 1128, 1141, 1152, 1162, 1180, 1184, 1197, 1208, 1224, 1237, 1250, 1259, 1268, 1271, 1277, 1280, 1290, 1312, 1321, 1325, 1344, 1350, 1361, 1367, 1375, 1376, 1383, 1389, 1389, 1407, 1429, 1447, 1453, 1465, 1474, 1482, 1488, 1492, 1495, 1498, 1499, 1507, 1510, 1511, 1513, 1520, 1525, 1554, 2963, 2992, 3009, 3018, 3025, 3030, 3031, 3039, 3043, 3046, 3056, 3058, 3069, 3071, 3086, 3089, 3090, 3091, 3096, 3099, 3114, 3136, 3144, 3150, 3162, 3718, 3744
Zero-point energy: 1122.9 kJ/mol
Entropy at 298.15 K (vibrations below 60 cm^-1 counted as 60): 637.3 J/(mol K)
Rotational constants (GHz): 0.456, 0.163, 0.142

49
CN(C)c1nsnc1C[C@@H](CO)[C@@H](O)[C@@]12CCCC[C@@H]1CC2 C16H27N3O2S
H 1.38 -1.96 -0.88
C -0.81 -2.05 2.79
H -2.43 -0.66 -3.87
H -1.95 4.22 -1.38
C 0.64 0.60 -1.41
H -0.82 1.17 -3.51
S 3.77 -2.80 2.40
H 3.68 -1.22 -0.76
H 0.55 -1.83 5.13
H -3.28 2.19 -2.06
H -0.85 -2.36 1.75
C 1.09 -1.44 0.03
O 1.16 -0.01 -2.58
H 3.25 0.25 0.84
C -1.56 1.06 -2.71
C 0.49 -0.95 4.49
H -1.93 -1.51 -1.07
C -1.38 2.55 -0.11
H -2.44 2.91 -3.41
H -0.40 -0.37 4.74
H 2.11 -0.13 -2.44
H -0.69 -1.54 -2.35
H 0.02 -1.62 0.17
C 1.58 -1.88 2.57
H -3.40 -0.12 -2.49
O 3.55 -0.34 -1.12
H -0.50 3.40 -1.91
H 2.95 1.46 -0.41
H -1.67 -1.41 2.99
N 3.08 -2.50 0.95
H -0.89 -2.94 3.42
H -2.63 0.80 -0.29
H -1.21 0.54 0.71
H -2.14 2.95 0.56
H 0.86 1.68 -1.44
C -1.45 -0.93 -1.86
N 2.55 -2.30 3.36
H -0.41 2.78 0.34
C 2.82 0.41 -0.15
C 1.88 -1.99 1.17
C 1.33 0.07 -0.14
N 0.41 -1.30 3.08
H 0.90 0.59 0.72
C -0.88 0.45 -1.44
C -2.38 -0.23 -2.87
C -2.29 2.38 -2.47
H 1.38 -0.34 4.66
C -1.49 3.24 -1.49
C -1.56 1.03 -0.21

CN(C)c1nsnc1C[C@@H](CO)[C@@H](O)[C@@]12CCCC[C@H]1CC2, C16H27N3O2S

Harmonic vibrations (cm^-1): 24, 34, 43, 72, 81, 119, 126, 146, 157, 176, 185, 206, 218, 232, 242, 256, 277, 286, 300, 327, 336, 347, 366, 388, 402, 412, 438, 454, 505, 523, 534, 548, 571, 582, 586, 607, 634, 750, 757, 759, 774, 799, 808, 829, 838, 848, 870, 878, 891, 910, 924, 932, 940, 943, 973, 976, 1001, 1005, 1035, 1050, 1076, 1078, 1081, 1111, 1122, 1125, 1135, 1150, 1166, 1174, 1183, 1186, 1193, 1215, 1226, 1238, 1252, 1259, 1266, 1270, 1280, 1288, 1296, 1308, 1328, 1342, 1346, 1347, 1359, 1372, 1376, 1379, 1402, 1414, 1416, 1435, 1447, 1453, 1465, 1468, 1475, 1487, 1489, 1491, 1494, 1503, 1504, 1504, 1507, 1509, 1512, 1518, 1528, 1558, 2978, 2989, 2996, 3002, 3007, 3007, 3020, 3025, 3034, 3035, 3042, 3053, 3064, 3069, 3075, 3077, 3081, 3084, 3089, 3097, 3098, 3145, 3148, 3153, 3170, 3607, 3703
Zero-point energy: 1125.6 kJ/mol
Entropy at 298.15 K (vibrations below 60 cm^-1 counted as 60): 619.3 J/(mol K)
Rotational constants (GHz): 0.415, 0.192, 0.165

49
CN(C)c1nsnc1C[C@@H](CO)[C@@H](O)[C@@]12CCCC[C@H]1CC2 C16H27N3O2S
H 1.25 -2.74 -2.23
H -4.06 -0.85 1.45
O 0.84 1.24 1.40
C -0.23 0.31 1.40
S 4.50 -0.02 -0.26
C -3.59 1.20 1.89
C -1.89 2.04 0.41
H -4.00 1.19 2.91
N 3.88 -0.08 -1.76
H 0.54 0.97 -1.16
H 2.45 -2.70 -3.53
H -2.97 3.27 1.84
H -2.58 -0.66 2.34
H -4.41 1.49 1.23
C 2.68 -0.64 -1.67
C 0.97 -1.58 0.06
H -1.04 3.46 -1.10
H -2.03 -1.40 0.07
N 1.86 -0.81 -2.79
H 1.44 -2.51 2.57
H 1.42 0.96 2.12
H -1.76 2.22 2.56
C 2.29 -0.06 -3.96
H 2.76 -0.66 2.34
H 0.34 -1.47 3.48
H 1.52 -0.15 -4.72
C 1.57 -2.20 -3.11
C 0.29 -1.14 1.37
H 1.10 -2.66 0.10
H 0.29 -1.38 -0.77
H 2.43 0.98 -3.70
H 3.24 -0.44 -4.37
C 2.30 -0.98 -0.32
H -2.99 -0.12 -0.64
C -0.50 1.25 -0.98
H -0.76 0.39 2.35
H -0.60 -1.78 1.43
H 0.09 3.00 0.21
C -3.16 -0.24 1.52
C -2.50 2.29 1.76
H -1.08 1.08 -1.89
C -1.22 0.65 0.26
H -2.73 2.00 -0.30
H 0.77 -2.23 -3.84
N 3.25 -0.72 0.54
C 1.05 -1.49 2.65
O 2.08 -0.59 3.03
C -0.75 2.68 -0.40
C -2.35 -0.37 0.21